## Calculated geometry and vibrations (isolated molecules, Å, at the energy minimum)

### COCSc1ccnn1/C(C#CCN)=N\O, C9H12N4O2S

28
C9H12N4O2S
C 2.4048 0.3716 2.2176
H -1.7878 2.6603 -0.7342
C -2.3075 0.2857 0.1231
C -0.4310 -1.3964 0.8736
H 2.8390 0.1391 -1.0460
C -3.2533 1.2980 -0.3394
N -2.5657 2.2401 -1.2272
C 0.0324 -0.3046 -2.6131
H 0.8565 -3.0993 1.7754
H 0.3809 0.0900 -3.5708
N 0.7145 -0.8504 1.5169
H 1.9886 1.2082 -2.2022
N 1.2512 -1.5332 2.5567
C 1.4021 0.3123 1.2708
H -0.5178 -1.2260 -2.7731
C -1.4455 -0.4880 0.4595
O 1.1441 -0.6323 -1.7886
H 3.1359 1.1537 2.3091
H -3.7165 1.7667 0.5346
C 1.8679 0.4791 -1.3947
C 2.2670 -0.7940 2.9827
N -0.6435 -2.6522 0.6825
H 2.8589 -1.1375 3.8132
H -0.6181 0.4255 -2.1302
H -3.1970 2.9874 -1.4843
H -4.0478 0.8092 -0.9029
O 0.2849 -3.5501 1.1210
S 1.1029 1.4372 -0.0300

Vibrational wavenumbers, cm⁻¹: 27, 38, 49, 57, 66, 96, 122, 140, 153, 170, 201, 213, 246, 267, 292, 304, 372, 394, 402, 423, 466, 491, 523, 570, 628, 643, 661, 675, 679, 688, 812, 858, 902, 906, 931, 937, 989, 1018, 1026, 1054, 1073, 1107, 1134, 1182, 1184, 1197, 1223, 1230, 1303, 1312, 1327, 1331, 1341, 1394, 1430, 1462, 1467, 1487, 1502, 1510, 1516, 1535, 1557, 1598, 1653, 2315, 3005, 3016, 3020, 3080, 3096, 3132, 3159, 3257, 3280, 3460, 3497, 3588
Zero-point energy: 565.0 kJ/mol
Entropy at 298.15 K (vibrations below 60 cm^-1 counted as 60): 554.0 J/(mol K)
Rotational constants (GHz): 0.605, 0.390, 0.344

### O=C(N[C@]1(O)CN(C(F)(F)F)[C@H]2SCS[C@H]21)[C@@H]1CNCN1, C10H15F3N4O2S2

36
C10H15F3N4O2S2
C -0.9781 -0.2407 0.2636
N 2.7441 2.3728 -2.9728
C -0.9003 -1.5955 2.3315
C -3.1923 -2.6221 1.5365
F -1.0199 1.5858 3.9787
C 1.8459 0.2555 -2.2524
C -0.7207 0.2954 3.8380
F 0.6158 0.1926 4.0298
O -2.2870 0.0843 -0.0891
N -0.1421 0.0156 -0.8943
H 1.0402 2.7733 -4.1673
F -1.2892 -0.3849 4.8264
O 1.8607 -0.6524 -0.0439
C -0.8331 -1.7000 0.7831
H 0.8042 2.8284 -2.4115
H 0.4971 0.6804 1.5204
N -1.1472 -0.1653 2.5842
N 0.9119 0.8917 -3.1923
H 0.0491 -1.9155 2.7655
H 0.1411 -2.0765 0.4870
H -3.8931 -3.4533 1.5521
C 1.1905 -0.1790 -0.9531
C 2.9409 1.3329 -1.9656
H -0.5719 0.4299 -1.7097
H 1.0384 0.4922 -4.1116
C 1.3140 2.3091 -3.2242
H -3.7243 -1.6751 1.4808
H -2.6644 -0.7048 -0.5082
H -1.0480 1.5853 1.4067
C -0.5909 0.6018 1.4653
S -2.0798 -2.8255 0.1273
H 3.9475 0.9290 -2.0029
H 3.2354 2.1125 -3.8199
H 2.7842 1.7567 -0.9740
H 2.2852 -0.6400 -2.6907
S -2.1642 -2.6950 3.0068

Vibrational wavenumbers, cm⁻¹: 26, 32, 36, 43, 58, 69, 97, 144, 148, 166, 192, 210, 235, 268, 288, 312, 316, 326, 347, 396, 413, 443, 460, 496, 503, 544, 561, 579, 605, 637, 658, 682, 703, 710, 721, 738, 744, 752, 786, 821, 830, 866, 876, 878, 893, 901, 938, 978, 984, 1000, 1019, 1037, 1048, 1085, 1101, 1114, 1118, 1122, 1138, 1147, 1170, 1195, 1212, 1223, 1227, 1242, 1265, 1267, 1282, 1305, 1318, 1325, 1331, 1337, 1353, 1357, 1378, 1394, 1428, 1452, 1453, 1472, 1507, 1509, 1519, 1538, 1724, 3052, 3054, 3057, 3069, 3075, 3083, 3138, 3138, 3144, 3148, 3149, 3507, 3544, 3564, 3644
Zero-point energy: 726.6 kJ/mol
Entropy at 298.15 K (vibrations below 60 cm^-1 counted as 60): 598.4 J/(mol K)
Rotational constants (GHz): 0.431, 0.165, 0.136

### O=C(N[C@]1(O)CN(C(F)(F)F)[C@H]2SCS[C@@H]21)[C@@H]1CNCN1, C10H15F3N4O2S2

36
C10H15F3N4O2S2
C -1.3241 -0.6415 2.6852
N -0.9639 1.1983 -2.3022
H 1.0020 -1.9813 2.0554
H 1.4767 0.6819 3.2969
O 2.4063 1.5572 -1.1736
C -0.6903 -0.1862 -1.9146
H -0.0685 -3.5521 -2.3170
H -0.1895 2.8403 -1.1583
N 0.7043 0.9646 0.3338
C -2.2296 1.6594 -1.9317
H -0.1906 1.2903 0.6749
F -2.4174 1.7227 -0.5843
H 1.5821 -1.6510 3.6960
H -1.1115 -0.4044 -0.9308
C 0.8288 -1.3881 2.9589
F -3.1754 0.8536 -2.4000
C 1.4722 0.3064 1.2214
O 2.5894 -0.1281 0.9532
H -1.4467 -1.0021 1.6546
C 0.1592 2.0359 -1.8032
F -2.4366 2.8913 -2.3864
C 1.1057 1.0843 -1.0555
C 0.8203 -0.2065 -1.8349
S 1.2603 -1.8538 -1.2858
N -0.5225 -1.5470 3.5022
H -2.3045 -0.4630 3.1190
H -0.6767 1.0698 3.5246
C 0.8617 0.1193 2.5968
N -0.5345 0.5831 2.6503
H 0.8854 -2.6699 -3.5300
H 2.9400 0.9994 -0.5849
C 0.2732 -2.5718 -2.6374
H 0.7051 2.4653 -2.6390
H -0.8360 -2.5061 3.4241
S -1.1814 -1.5207 -3.0407
H 1.2269 -0.0496 -2.8369

Vibrational wavenumbers, cm⁻¹: 19, 28, 39, 58, 63, 74, 96, 104, 129, 144, 178, 216, 236, 260, 277, 299, 312, 312, 336, 362, 409, 450, 471, 498, 501, 550, 570, 589, 623, 626, 644, 652, 671, 688, 696, 721, 736, 779, 808, 829, 865, 877, 878, 889, 914, 926, 980, 984, 992, 1024, 1037, 1058, 1080, 1090, 1100, 1117, 1138, 1143, 1145, 1147, 1169, 1196, 1208, 1216, 1231, 1250, 1258, 1268, 1278, 1291, 1311, 1315, 1324, 1357, 1368, 1370, 1384, 1403, 1428, 1446, 1473, 1475, 1517, 1524, 1535, 1554, 1714, 2965, 3016, 3041, 3056, 3076, 3085, 3095, 3120, 3124, 3142, 3143, 3533, 3541, 3546, 3650
Zero-point energy: 726.4 kJ/mol
Entropy at 298.15 K (vibrations below 60 cm^-1 counted as 60): 602.4 J/(mol K)
Rotational constants (GHz): 0.343, 0.222, 0.194

### C#CCNC(=O)c1cccc(C2CC2)c1, C13H13NO

28
C13H13NO
C 0.8713 -0.9920 1.1871
C -1.1838 -1.6871 -0.5961
C 0.1923 -0.0023 0.4757
H -4.4291 -1.6740 -1.8410
C -0.4908 -2.6667 0.1171
C 3.4495 3.2826 1.7584
H 1.0377 -3.0964 1.5577
O -0.3132 2.3221 0.3246
H -0.7549 -3.7072 -0.0199
C 0.5238 -2.3240 1.0034
H -2.4508 -3.1450 -1.5713
N 1.7215 1.7706 1.1101
C -2.4677 -1.3267 -2.8221
H 5.5489 3.4316 2.5975
H 2.0544 3.6473 0.2282
H -1.3412 0.4483 -0.9177
C -2.2654 -2.0807 -1.5301
H 1.3864 3.6851 1.8453
H 2.4457 1.0767 1.1388
C -0.8299 -0.3527 -0.4001
C 0.4940 1.4550 0.6203
H 1.6376 -0.7329 1.9048
H -2.7407 -1.8982 -3.6956
H -3.4876 -0.2700 -1.1604
C -3.4706 -1.1932 -1.7204
H -1.8052 -0.4939 -3.0058
C 4.5659 3.3555 2.2039
C 2.1022 3.1679 1.2077

Vibrational wavenumbers, cm⁻¹: 19, 53, 61, 69, 100, 122, 149, 193, 223, 268, 311, 320, 344, 384, 397, 439, 460, 532, 555, 595, 645, 670, 679, 706, 754, 766, 802, 816, 834, 891, 904, 938, 945, 946, 993, 998, 1007, 1015, 1054, 1079, 1080, 1104, 1114, 1133, 1162, 1192, 1208, 1208, 1243, 1257, 1282, 1312, 1348, 1386, 1420, 1467, 1476, 1509, 1510, 1528, 1542, 1631, 1657, 1728, 2186, 3049, 3092, 3145, 3148, 3169, 3175, 3184, 3190, 3203, 3232, 3245, 3463, 3660
Zero-point energy: 596.2 kJ/mol
Entropy at 298.15 K (vibrations below 60 cm^-1 counted as 60): 502.3 J/(mol K)
Rotational constants (GHz): 1.420, 0.271, 0.236

### COC/C=C\N[N+](=O)[O-], C4H8N2O3

17
C4H8N2O3
O -0.8719 0.7283 0.2623
C -1.9826 1.5276 0.6122
C 1.1860 -1.0217 -0.6699
N 1.1339 -0.9745 0.7209
H -1.9302 1.7045 1.6816
H -1.7951 -0.0874 -1.3884
H -0.8307 1.3567 -1.6974
O 2.1788 -0.9895 2.6434
H -1.9537 2.4838 0.0840
H 0.4529 -0.5840 -2.5408
N 2.2313 -1.3069 1.4650
O 3.1372 -1.9093 0.9154
H 0.5203 -0.3238 1.1885
C -0.8625 0.4257 -1.1177
H 1.9956 -1.6216 -1.0510
H -2.9188 1.0169 0.3734
C 0.3094 -0.4247 -1.4815

Vibrational wavenumbers, cm⁻¹: 49, 55, 82, 120, 133, 223, 232, 306, 427, 453, 571, 621, 699, 718, 782, 804, 934, 970, 1016, 1039, 1074, 1143, 1178, 1190, 1244, 1273, 1291, 1334, 1384, 1431, 1457, 1486, 1501, 1510, 1526, 1642, 1736, 2972, 3001, 3010, 3072, 3152, 3196, 3249, 3590
Zero-point energy: 352.2 kJ/mol
Entropy at 298.15 K (vibrations below 60 cm^-1 counted as 60): 411.8 J/(mol K)
Rotational constants (GHz): 3.118, 0.889, 0.700